# Tautomeric equilibria (calculated, isolated molecules, 298.15 K, ±2 kJ/mol)

tautomer A	tautomer B	ΔH (A to B) (kJ/mol)	ΔG (A to B) (kJ/mol)	B at equilibrium (%)
CN(CC1CC1)C(=O)CBr	CN(CC1CC1)C(O)=CBr	86	88	<1
CN(CC1CC1)C(=O)CC#N	CN(CC1CC1)C(O)=CC#N	52	53	<1
CN(CC1CC1)C(=O)CC(=O)O	CN(CC1CC1)C(=O)C=C(O)O	35	37	<1
CN(CC1CC1)C(=O)CC(=O)O	CN(CC1CC1)C(O)=CC(=O)O	25	28	<1
CN(CC1CC1)C(=O)CC=O	CN(CC1CC1)C(O)=CC=O	2	7	6
CN(CC1CC1)C(=O)CC=O	CN(CC1CC1)C(=O)C=CO	-16	-12	>99
CN(CC1CC1)C(=O)CCO	CN(CC1CC1)C(O)=CCO	95	98	<1
CN(CC1CC1)C(=O)CCc1ccccc1	CN(CC1CC1)C(O)=CCc1ccccc1	107	107	<1